Calculated bond dissociation enthalpies (isolated molecules, 298.15 K, ±1.8 kJ/mol)

C#CCOCCl:

| bond | radicals formed | bond dissociation enthalpy (kJ/mol) |
| --- | --- | --- |
| C-C | [C]#C + [CH2]OCCl | 507.2 |
| C-O | C#C[CH2] + [O]CCl | 302.8 |
| C-O | C#CC[O] + [CH2]Cl | 366.2 |
| C-Cl | C#CCO[CH2] + chlorine atom ([Cl]) | 352.1 |
| C-H | [C]#CCOCCl + hydrogen atom ([H]) | 558.2 |
| C-H | C#C[CH]OCCl + hydrogen atom ([H]) | 367.3 |
| C-H | C#CCO[CH]Cl + hydrogen atom ([H]) | 408.2 |

C#CCOCN:

| bond | radicals formed | bond dissociation enthalpy (kJ/mol) |
| --- | --- | --- |
| C-C | [C]#C + [CH2]OCN | 497.7 |
| C-O | C#C[CH2] + NC[O] | 299.8 |
| C-O | C#CC[O] + [CH2]N | 355.8 |
| C-N | C#CCO[CH2] + amino radical ([NH2]) | 371.4 |
| C-H | [C]#CCOCN + hydrogen atom ([H]) | 556.6 |
| C-H | C#C[CH]OCN + hydrogen atom ([H]) | 350.9 |
| C-H | C#CCO[CH]N + hydrogen atom ([H]) | 398.6 |
| N-H | C#CCOC[NH] + hydrogen atom ([H]) | 426.4 |